Calculated enthalpies of homolysis of CC(=O)NCS(C)(=O)=O (isolated molecules, 298.15 K, ±0.02 eV)

| bond | radicals formed | enthalpy of homolysis (eV) |
| --- | --- | --- |
| C-C | methyl radical, [CH3] + CS(=O)(=O)CN[C]=O | 3.923 |
| C-N | acetyl radical, C[C]=O + CS(=O)(=O)C[NH] | 4.244 |
| C-N | CC([NH])=O + [CH2]S(C)(=O)=O | 4.304 |
| C-S | [CH2]NC(C)=O + C[S](=O)=O | 2.875 |
| C-S | CC(=O)NC[S](=O)=O + methyl radical, [CH3] | 3.127 |
| C-H | [CH2]C(=O)NCS(C)(=O)=O + hydrogen atom, [H] | 4.269 |
| N-H | CC(=O)[N]CS(C)(=O)=O + hydrogen atom, [H] | 4.747 |
| C-H | CC(=O)N[CH]S(C)(=O)=O + hydrogen atom, [H] | 4.046 |
| C-H | [CH2]S(=O)(=O)CNC(C)=O + hydrogen atom, [H] | 4.518 |